Vibrations (computed, gas phase, harmonic):

CS/C(O)=C\C(=O)Cc1ccc(Cl)cc1, C11H11ClO2S

Frequencies (harmonic, cm-1): 13, 20, 31, 71, 108, 124, 137, 177, 194, 234, 259, 290, 342, 374, 384, 394, 415, 450, 469, 506, 570, 601, 641, 647, 699, 708, 745, 764, 816, 827, 844, 872, 940, 958, 970, 984, 986, 1000, 1036, 1085, 1119, 1126, 1189, 1197, 1220, 1233, 1268, 1298, 1313, 1339, 1350, 1410, 1438, 1461, 1483, 1489, 1529, 1620, 1631, 1644, 1724, 3059, 3065, 3128, 3154, 3180, 3182, 3183, 3183, 3211, 3212, 3781
Zero-point energy: 123.1 kcal/mol
Entropy at 298.15 K (vibrations below 60 cm^-1 counted as 60): 519.3 J/(mol K)
Rotational constants (GHz): 0.831, 0.225, 0.215

C=CO[C@H](Br)/C=C/C1CCC1, C9H13BrO

Frequencies (harmonic, cm-1): 29, 62, 70, 104, 115, 146, 180, 234, 252, 289, 336, 410, 438, 508, 614, 630, 667, 706, 784, 802, 849, 857, 914, 939, 951, 963, 984, 990, 992, 1039, 1042, 1099, 1163, 1183, 1205, 1207, 1229, 1254, 1257, 1258, 1268, 1284, 1294, 1323, 1353, 1363, 1416, 1447, 1482, 1492, 1517, 1682, 1719, 3056, 3056, 3065, 3071, 3101, 3118, 3122, 3123, 3136, 3177, 3181, 3224, 3276
Zero-point energy: 125.9 kcal/mol
Entropy at 298.15 K (vibrations below 60 cm^-1 counted as 60): 465.5 J/(mol K)
Rotational constants (GHz): 1.482, 0.323, 0.278

CN(C)CC(=O)O/N=C/Br, C5H9BrN2O2

Frequencies (harmonic, cm-1): 24, 58, 68, 77, 130, 191, 202, 231, 240, 282, 352, 373, 395, 411, 509, 562, 712, 818, 854, 902, 928, 962, 986, 1078, 1091, 1124, 1131, 1194, 1200, 1276, 1339, 1366, 1386, 1444, 1450, 1477, 1488, 1500, 1521, 1535, 1622, 1854, 3000, 3005, 3043, 3079, 3081, 3090, 3115, 3117, 3178
Zero-point energy: 91.6 kcal/mol
Entropy at 298.15 K (vibrations below 60 cm^-1 counted as 60): 459.8 J/(mol K)
Rotational constants (GHz): 4.268, 0.249, 0.248

NC(=O)[C@H]1N[C@H]1c1ccc(Cl)cc1, C9H9ClN2O

Frequencies (harmonic, cm-1): 30, 47, 65, 120, 147, 244, 269, 310, 325, 346, 413, 435, 468, 501, 528, 567, 622, 641, 661, 729, 769, 784, 830, 844, 873, 923, 938, 964, 971, 985, 1036, 1077, 1113, 1118, 1120, 1164, 1170, 1194, 1231, 1263, 1305, 1326, 1356, 1422, 1430, 1464, 1536, 1608, 1618, 1650, 1768, 3139, 3186, 3186, 3193, 3213, 3215, 3537, 3591, 3735
Zero-point energy: 106.2 kcal/mol
Entropy at 298.15 K (vibrations below 60 cm^-1 counted as 60): 450.4 J/(mol K)
Rotational constants (GHz): 1.508, 0.377, 0.349

NC(=O)[C@H]1N[C@@H]1c1ccc(Cl)cc1, C9H9ClN2O

Frequencies (harmonic, cm-1): 38, 49, 73, 107, 168, 178, 195, 258, 301, 349, 394, 416, 432, 499, 530, 565, 638, 639, 674, 726, 757, 828, 833, 849, 866, 900, 954, 968, 992, 1035, 1052, 1079, 1104, 1118, 1120, 1161, 1189, 1215, 1234, 1288, 1309, 1314, 1331, 1412, 1435, 1481, 1536, 1622, 1630, 1650, 1760, 3153, 3160, 3178, 3197, 3212, 3213, 3471, 3612, 3752
Zero-point energy: 106.1 kcal/mol
Entropy at 298.15 K (vibrations below 60 cm^-1 counted as 60): 457.5 J/(mol K)
Rotational constants (GHz): 2.375, 0.263, 0.258